**Reaction energies, computed (isolated molecules, 298.15 K, ±2 to 4 kJ/mol)**

reaction: type | heat of reaction (kJ/mol) | Gibbs energy of reaction (kJ/mol) | log10 K
CC(O)C(O)CC(=O)O → C=CC(O)CC(=O)O + O: loss of water | 65 | 15 | -2.7
CC(O)C(O)CC(=O)O + ClCl → CC(O)C(O)(Cl)CC(=O)O + Cl: chlorination of a saturated carbon | -143 | -138 | 24.2
CC(O)C(O)CC(=O)O + ClCl → CC(O)(Cl)C(O)CC(=O)O + Cl: chlorination of a saturated carbon | -140 | -137 | 24.0
CC(O)C(O)CC(=O)O → CC(O)C(=O)CC(=O)O + [H][H]: loss of hydrogen from the alcohol | 80 | 43 | -7.5
CC(O)C(O)CC(=O)O + CO → COC(=O)CC(O)C(C)O + O: esterification with methanol | -21 | -16 | 2.8
CC(O)C(O)CC(=O)O + CN → CNC(=O)CC(O)C(C)O + O: condensation of the acid with methylamine | -30 | -27 | 4.6
CC(O)C(O)CC(=O)O + C → CC + O=C(O)CC(O)CO: exchange of groups with methane | 29 | 24 | -4.1
CC(O)C(O)CC(=O)O → CC(O)C=CC(=O)O + O: loss of water | 58 | 8 | -1.3
FC(F)c1snnc1Cl + C → Cc1snnc1Cl + FCF: exchange of groups with methane | 1 | -8 | 1.5
FC(F)c1snnc1Cl + ClCl → FC(F)(Cl)c1snnc1Cl + Cl: chlorination of a saturated carbon | -112 | -108 | 18.9
Cc1ccco1 + ClCl → Cc1cc(Cl)co1 + Cl: chlorination of the aromatic ring | -110 | -109 | 19.0
Cc1ccco1 + O[N+](=O)[O-] → Cc1occc1[N+](=O)[O-] + O: nitration of the aromatic ring with nitric acid | -120 | -115 | 20.2
Cc1ccco1 + O[N+](=O)[O-] → Cc1cc([N+](=O)[O-])co1 + O: nitration of the aromatic ring with nitric acid | -117 | -112 | 19.6
Cc1ccco1 + ClCl → ClCc1ccco1 + Cl: chlorination of a saturated carbon | -104 | -102 | 17.9
Brc1cccc(C2CC2)c1 + ClCl → Clc1ccc(Br)cc1C1CC1 + Cl: chlorination of the aromatic ring | -119 | -117 | 20.5
Brc1cccc(C2CC2)c1 + [H][H] → CC(C)c1cccc(Br)c1: opening of the three-membered ring with hydrogen | -153 | -120 | 21.0
Brc1cccc(C2CC2)c1 + ClCl → Clc1ccc(C2CC2)cc1Br + Cl: chlorination of the aromatic ring | -114 | -111 | 19.5
Brc1cccc(C2CC2)c1 + Cl → Clc1cccc(C2CC2)c1 + Br: exchange of bromine for chlorine | 5 | 5 | -0.8
Brc1cccc(C2CC2)c1 + O[N+](=O)[O-] → O=[N+]([O-])c1ccc(Br)cc1C1CC1 + O: nitration of the aromatic ring with nitric acid | -112 | -106 | 18.5
Brc1cccc(C2CC2)c1 + O[N+](=O)[O-] → O=[N+]([O-])c1cc(Br)cc(C2CC2)c1 + O: nitration of the aromatic ring with nitric acid | -124 | -118 | 20.6
Brc1cccc(C2CC2)c1 + ClCl → ClC1(c2cccc(Br)c2)CC1 + Cl: chlorination of a saturated carbon | -116 | -113 | 19.8
Brc1cccc(C2CC2)c1 + [H][H] → CCCc1cccc(Br)c1: opening of the three-membered ring with hydrogen | -149 | -118 | 20.6
C=C(C=CC(=O)OC)B(O)O + Cl → COC(=O)C=CC(C)(Cl)B(O)O: addition of hydrogen chloride to the C=C bond | -54 | -9 | 1.5
C=C(C=CC(=O)OC)B(O)O + C=CC=C → C=C(B(O)O)C1CC=CCC1C(=O)OC: Diels-Alder reaction with 1,3-butadiene | -158 | -92 | 16.2
C=C(C=CC(=O)OC)B(O)O + ClCl → C=C(C=CC(=O)OCCl)B(O)O + Cl: chlorination of a saturated carbon | -119 | -115 | 20.2
C=C(C=CC(=O)OC)B(O)O + Br → C=C(CC(Br)C(=O)OC)B(O)O: addition of hydrogen bromide to the C=C bond | -43 | 2 | -0.3
C=C(C=CC(=O)OC)B(O)O + O → COC(=O)C=CC(C)(O)B(O)O: addition of water to the C=C bond | -38 | 9 | -1.6
C=C(C=CC(=O)OC)B(O)O + C=CC=C → COC(=O)C=CC1(B(O)O)CC=CCC1: Diels-Alder reaction with 1,3-butadiene | -145 | -81 | 14.2
C=C(C=CC(=O)OC)B(O)O + C → C=C(C=CC)B(O)O + COC=O: exchange of groups with methane | 41 | 32 | -5.5
C=C(C=CC(=O)OC)B(O)O + BrBr → COC(=O)C=CC(Br)(CBr)B(O)O: addition of bromine to the C=C bond | -100 | -52 | 9.1
O=NOc1ccccn1 + O → Oc1ccccn1 + O=NO: hydrolysis of the nitrite | -15 | -18 | 3.1
O=NOc1ccccn1 + ClCl → O=NOc1cccc(Cl)n1 + Cl: chlorination of the aromatic ring | -126 | -124 | 21.8
O=NOc1ccccn1 + O[N+](=O)[O-] → O=NOc1ncccc1[N+](=O)[O-] + O: nitration of the aromatic ring with nitric acid | -96 | -91 | 16.0
O=NOc1ccccn1 + ClCl → O=NOc1cc(Cl)ccn1 + Cl: chlorination of the aromatic ring | -121 | -119 | 20.8
O=NOc1ccccn1 + O[N+](=O)[O-] → O=NOc1ccc([N+](=O)[O-])cn1 + O: nitration of the aromatic ring with nitric acid | -118 | -113 | 19.8
CC(=O)Oc1ccncc1Cc1ccccc1 + ClCl → O=C(CCl)Oc1ccncc1Cc1ccccc1 + Cl: chlorination of a saturated carbon | -97 | -91 | 15.9
CC(=O)Oc1ccncc1Cc1ccccc1 + C → CC + O=COc1ccncc1Cc1ccccc1: exchange of groups with methane | 48 | 45 | -7.9
CC(=O)Oc1ccncc1Cc1ccccc1 + ClCl → CC(=O)Oc1ccncc1Cc1ccccc1Cl + Cl: chlorination of the aromatic ring | -121 | -117 | 20.6
CC(=O)Oc1ccncc1Cc1ccccc1 + O[N+](=O)[O-] → CC(=O)Oc1ccncc1Cc1ccccc1[N+](=O)[O-] + O: nitration of the aromatic ring with nitric acid | -118 | -111 | 19.4
CC(=O)Oc1ccncc1Cc1ccccc1 + O[N+](=O)[O-] → CC(=O)Oc1c(Cc2ccccc2)cncc1[N+](=O)[O-] + O: nitration of the aromatic ring with nitric acid | -104 | -96 | 16.8
CC(=O)Oc1ccncc1Cc1ccccc1 + O → CC(=O)O + Oc1ccncc1Cc1ccccc1: hydrolysis of the C(=O)-O bond | -11 | -19 | 3.3
CC(=O)Oc1ccncc1Cc1ccccc1 + ClCl → CC(=O)Oc1ccncc1C(Cl)c1ccccc1 + Cl: chlorination of a saturated carbon | -111 | -107 | 18.8
CC(=O)Oc1ccncc1Cc1ccccc1 + ClCl → CC(=O)Oc1c(Cl)cncc1Cc1ccccc1 + Cl: chlorination of the aromatic ring | -114 | -111 | 19.4
CC#CC(O)(O)Cc1ccc(F)cc1 + ClCl → CC#CC(O)(O)C(Cl)c1ccc(F)cc1 + Cl: chlorination of a saturated carbon | -116 | -112 | 19.7
CC#CC(O)(O)Cc1ccc(F)cc1 + ClCl → CC#CC(O)(O)Cc1ccc(F)cc1Cl + Cl: chlorination of the aromatic ring | -119 | -115 | 20.1
CC#CC(O)(O)Cc1ccc(F)cc1 + ClCl → CC#CC(O)(O)Cc1ccc(F)c(Cl)c1 + Cl: chlorination of the aromatic ring | -110 | -107 | 18.7
CC#CC(O)(O)Cc1ccc(F)cc1 + ClCl → OC(O)(C#CCCl)Cc1ccc(F)cc1 + Cl: chlorination of a saturated carbon | -99 | -94 | 16.4
CC#CC(O)(O)Cc1ccc(F)cc1 → CC#CC(O)=Cc1ccc(F)cc1 + O: loss of water | 39 | -10 | 1.8
CC#CC(O)(O)Cc1ccc(F)cc1 + O[N+](=O)[O-] → CC#CC(O)(O)Cc1ccc(F)c([N+](=O)[O-])c1 + O: nitration of the aromatic ring with nitric acid | -101 | -93 | 16.3
CC#CC(O)(O)Cc1ccc(F)cc1 + O[N+](=O)[O-] → CC#CC(O)(O)Cc1ccc(F)cc1[N+](=O)[O-] + O: nitration of the aromatic ring with nitric acid | -114 | -104 | 18.3
CC#CC(O)(O)Cc1ccc(F)cc1 + C → C#CC + CC(O)(O)Cc1ccc(F)cc1: exchange of groups with methane | 0 | -1 | 0.1